Calculated positions (Å) and forces (meV/Å, ±9), one bond to hydrogen stretched or pressed. Atoms in the order of the SMILES, hydrogens last

molecule,bond,relaxed length (Å),length (Å),"force on H, away from its neighbour (meV/Å)",energy above the relaxed shape (meV)
CC[C@@H](O)/C=C/c1ccc(C)cc1,C1–H16,1.091,1.308,-3902,521
C[S@@](=O)[C@H]1CC[C@H](OC(F)(F)F)C1=O,C1–H16,1.087,1.000,3762,149
NC(=O)C=S,N1–H7,1.002,1.102,-3456,191
N/N=C\CC(=O)O,O7–H13,0.966,1.063,-3446,186
COc1ccc(C(=O)C(=O)C(=O)O)cc1,C1–H17,1.091,1.419,-4378,979
COC(=O)CC(=O)OO,C5–H13,1.088,0.956,6539,377
COC=C=CN(C)C,C5–H13,1.084,1.411,-4527,1005
c1ccc([C@@H]2O[C@H]2c2ccco2)cc1,C11–H22,1.073,1.288,-4428,581

# CC[C@@H](O)/C=C/c1ccc(C)cc1

29
positions, forces
C 3.548 1.834 0.272 -767 2578 -1835
C 3.850 0.645 -0.628 -42 222 -143
C 2.685 0.287 -1.534 -2 -5 -18
O 3.166 -0.730 -2.415 0 -12 7
C 1.493 -0.202 -0.776 13 -29 23
C 0.286 0.369 -0.855 -24 18 -1
C -0.934 -0.050 -0.156 13 -10 -16
C -2.153 0.532 -0.511 -5 17 -12
C -3.338 0.150 0.103 -13 3 1
C -3.346 -0.823 1.100 3 -11 24
C -4.625 -1.219 1.782 -9 20 -12
C -2.127 -1.398 1.463 10 3 -28
C -0.941 -1.021 0.850 -27 3 21
H 4.414 2.089 0.881 -31 173 -115
H 2.715 1.623 0.941 -80 163 -114
H 3.230 2.888 -0.435 942 -3132 2129
H 4.103 -0.234 -0.031 -13 22 51
H 4.711 0.855 -1.264 -20 -7 16
H 2.398 1.174 -2.112 16 6 11
H 2.418 -1.055 -2.920 5 -1 -3
H 1.660 -1.080 -0.159 -2 11 -6
H 0.174 1.231 -1.507 2 0 1
H -2.171 1.288 -1.286 2 -8 10
H -4.270 0.613 -0.197 5 0 -5
H -5.440 -1.303 1.064 3 -2 8
H -4.917 -0.475 2.524 7 -7 -4
H -4.519 -2.174 2.292 4 -2 0
H -2.107 -2.155 2.237 -3 -6 13
H -0.015 -1.482 1.164 14 -5 -3

# C[S@@](=O)[C@H]1CC[C@H](OC(F)(F)F)C1=O

23
positions, forces
C 0.882 2.960 -0.962 2315 1763 2117
S 0.928 2.183 0.651 41 -3 66
O -0.472 2.085 1.135 -4 4 -19
C 1.377 0.492 0.124 -10 -2 30
C 1.425 -0.411 1.374 -5 20 -1
C 0.519 -1.612 1.056 9 -4 -23
C -0.542 -1.019 0.147 -9 25 -4
O -1.222 -2.015 -0.600 7 -16 5
C -2.546 -1.835 -0.731 -26 4 -4
F -3.014 -2.784 -1.520 14 10 14
F -3.180 -1.917 0.446 6 -1 -12
F -2.857 -0.649 -1.251 -1 -1 0
C 0.269 -0.088 -0.742 8 -6 14
O 0.105 0.106 -1.916 -2 18 -31
H 0.561 3.984 -0.785 50 -1 29
H 0.236 2.481 -1.557 -2431 -1816 -2224
H 1.885 2.951 -1.387 29 27 35
H 2.312 0.554 -0.431 8 3 -10
H 2.441 -0.712 1.613 2 -6 4
H 1.022 0.128 2.232 7 -3 -5
H 1.062 -2.375 0.495 -5 4 5
H 0.097 -2.071 1.945 -3 -7 14
H -1.234 -0.392 0.719 2 -10 0

# NC(=O)C=S

8
positions, forces
N -0.459 -1.129 -0.126 -1066 -2668 1540
C -0.025 -0.080 0.599 -41 -93 102
O 0.007 -0.039 1.816 10 18 3
C 0.450 1.115 -0.185 -9 -33 -21
S 0.484 1.242 -1.792 0 5 -1
H -0.456 -1.081 -1.129 -26 -69 -2
H -0.818 -2.028 0.400 1131 2833 -1624
H 0.784 1.918 0.466 1 6 3

# N/N=C\CC(=O)O

13
positions, forces
N -1.841 -0.311 -0.952 -1 14 9
N -1.336 -1.345 -0.191 -2 -7 10
C -0.087 -1.317 0.080 -23 12 -15
C 0.878 -0.252 -0.383 59 -36 7
C 0.759 0.980 0.469 44 197 205
O -0.133 1.790 0.386 -69 -1 -53
O 1.741 1.080 1.380 -556 2630 1784
H -2.845 -0.348 -0.911 13 -1 0
H -1.498 0.605 -0.683 1 -10 -6
H 0.291 -2.150 0.656 6 -6 1
H 0.623 0.027 -1.406 -5 6 -6
H 1.896 -0.630 -0.344 -15 1 0
H 1.535 1.951 1.953 550 -2800 -1937

# COc1ccc(C(=O)C(=O)C(=O)O)cc1

23
positions, forces
C 3.607 1.032 -1.865 70 2180 2668
O 2.295 1.160 -2.387 522 75 278
C 1.270 0.816 -1.581 -140 -66 99
C 1.420 0.376 -0.267 19 5 -9
C 0.288 0.050 0.473 -34 9 -45
C -0.982 0.155 -0.085 33 26 -32
C -2.182 -0.207 0.672 -30 -18 7
O -3.322 -0.132 0.263 12 9 -1
C -2.061 -0.681 2.115 4 30 5
O -1.791 0.054 3.036 -2 -19 -15
C -2.418 -2.147 2.388 -3 5 50
O -2.508 -2.958 1.514 -4 -18 -25
O -2.552 -2.414 3.686 9 10 -12
C -1.120 0.597 -1.409 -17 -19 27
C -0.008 0.926 -2.149 55 6 -2
H 3.819 -0.002 -1.594 -15 162 302
H 3.789 1.870 -0.734 -503 -2599 -3487
H 4.273 1.345 -2.660 24 228 186
H 2.394 0.288 0.185 -2 3 -13
H 0.411 -0.280 1.495 3 -7 21
H -2.381 -1.589 4.166 -5 -9 1
H -2.112 0.668 -1.833 7 3 3
H -0.089 1.266 -3.171 -4 7 -7

# COC(=O)CC(=O)OO

15
positions, forces
C 2.295 -0.509 -1.760 -20 -27 -4
O 1.530 0.417 -0.974 16 14 9
C 0.513 -0.135 -0.306 -120 -45 -67
O 0.231 -1.301 -0.327 26 -22 -9
C -0.238 0.929 0.464 -3970 -2922 -3838
C -1.330 0.310 1.285 -53 -25 -102
O -1.219 -0.159 2.387 27 0 38
O -2.494 0.343 0.619 -23 -10 4
O -3.532 -0.273 1.395 -10 1 -9
H 2.751 -1.257 -1.118 -3 -1 7
H 3.051 0.088 -2.254 8 7 -6
H 1.654 -1.002 -2.486 16 17 16
H 0.369 1.382 1.048 4152 3092 3995
H -0.643 1.652 -0.242 -50 -75 -38
H -3.021 -0.542 2.187 5 -4 7

# COC=C=CN(C)C

19
positions, forces
C -2.554 -1.018 -1.076 -4 -17 49
O -1.789 -1.034 -2.266 85 20 -16
C -0.444 -0.916 -2.074 -77 -47 -69
C 0.172 -0.784 -0.923 291 -208 444
C 0.944 -0.693 0.142 1032 -3100 1503
N 1.417 0.481 0.720 132 -491 192
C 1.520 0.448 2.165 45 61 100
C 0.848 1.705 0.202 -82 -15 -88
H -3.590 -1.127 -1.378 -2 0 -1
H -2.414 -0.077 -0.539 2 -10 -8
H -2.263 -1.840 -0.420 -8 18 -9
H 0.078 -0.945 -3.022 -14 18 4
H 1.390 -1.861 0.795 -1402 3772 -2075
H 1.999 -0.479 2.475 -19 18 -33
H 2.134 1.282 2.502 -13 3 -11
H 0.541 0.516 2.656 -3 -8 -10
H 0.944 1.722 -0.881 8 -1 15
H 1.387 2.552 0.621 17 -13 15
H -0.217 1.800 0.452 11 -2 -1

# c1ccc([C@@H]2O[C@H]2c2ccco2)cc1

24
positions, forces
C 2.801 -1.981 -2.335 -25 49 33
C 3.100 -0.706 -1.865 5 -14 -2
C 2.312 -0.126 -0.877 28 7 -30
C 1.215 -0.812 -0.360 -21 -39 6
C 0.368 -0.162 0.669 -24 22 31
O -0.515 -1.000 1.418 5 -4 -5
C -1.091 -0.056 0.507 27 13 20
C -1.866 1.048 1.076 -25 -22 -32
C -3.097 1.538 0.781 61 20 58
C -3.312 2.640 1.670 -81 124 60
C -2.196 2.727 2.432 1264 2416 3050
O -1.299 1.767 2.083 43 144 159
C 0.920 -2.091 -0.828 16 27 -10
C 1.711 -2.671 -1.813 -1 7 18
H 3.415 -2.435 -3.097 21 -18 -29
H 3.949 -0.168 -2.262 -14 -7 7
H 2.548 0.863 -0.506 4 -4 2
H 0.846 0.609 1.263 -2 -8 -16
H -1.532 -0.502 -0.377 -7 -2 -7
H -3.766 1.157 0.031 -29 -3 -24
H -4.177 3.275 1.733 -7 3 4
H -1.835 3.510 3.389 -1231 -2697 -3289
H 0.084 -2.628 -0.403 -5 0 3
H 1.481 -3.665 -2.169 1 -14 -5